Electron affinities of radicals, calculated (gas phase, 298.15 K, machine-learned potential, ±1.9 kJ/mol):

radical: anion; electron affinity (kJ/mol)
- CCC1CC1C=N[O]: CCC1CC1C=N[O-]; 152.5